**Reaction thermochemistry (computed, gas phase, 298.15 K, ±3 kJ/mol)**

reaction: type, heat of reaction (kJ/mol), Gibbs energy of reaction (kJ/mol), log10 K
CSCS(=O)(=O)NCCl + OO (hydrogen peroxide) ⇌ CS(=O)CS(=O)(=O)NCCl + O (water): oxidation of the sulfur atom with hydrogen peroxide, -191.9, -187.5, 32.8
CSCS(=O)(=O)NCF + ClCl (chlorine) ⇌ O=S(=O)(CSCCl)NCF + Cl (hydrogen chloride): chlorination of a saturated carbon, -102.6, -99.6, 17.4
CSCS(=O)(=O)NCN + ClCl (chlorine) ⇌ NCNS(=O)(=O)CSCCl + Cl (hydrogen chloride): chlorination of a saturated carbon, -106.3, -102.4, 17.9
CSCS(=O)(=O)NCO + OO (hydrogen peroxide) ⇌ CS(=O)CS(=O)(=O)NCO + O (water): oxidation of the sulfur atom with hydrogen peroxide, -219.7, -209.1, 36.6
CSCS(=O)(=O)NCOC(C)=O + C (methane) ⇌ CC (ethane) + CSCS(=O)(=O)NCOC=O: exchange of groups with methane, 46.6, 44.2, -7.7
CSCS(=O)(=O)NCS + ClCl (chlorine) ⇌ CSC(Cl)S(=O)(=O)NCS + Cl (hydrogen chloride): chlorination of a saturated carbon, -93.6, -92.3, 16.2